Proton affinity by substituent (calculated, gas phase, 298.15 K, from a machine-learned potential, ±2 kJ/mol)

substituent	molecule	product	proton affinity (kJ/mol)
trifluoromethyl	CCC(O)CC(F)(F)F	CCC([OH2+])CC(F)(F)F	780
methoxy	CCC(O)COC	CCC([OH2+])COC	833
tert-butyl	CCC(O)CC(C)(C)C	CCC([OH2+])CC(C)(C)C	826
fluoro	CCC(O)CF	CCC([OH2+])CF	783
bromo	CCC(O)CBr	CCC([OH2+])CBr	792
isopropyl	CCC(O)CC(C)C	CCC([OH2+])CC(C)C	819
hydroxy	CCC(O)CO	CCC([OH2+])CO	820
benzyl	CCC(O)CCc1ccccc1	CCC([OH2+])CCc1ccccc1	854
methylthio	CCC(O)CSC	CCC([OH2+])CSC	832
cyano	CCC(O)CC#N	CCC([OH2+])CC#N	766
formyl	CCC(O)CC=O	CCC([OH2+])CC=O	843
cyclopropyl	CCC(O)CC1CC1	CCC([OH2+])CC1CC1	831
vinyl	C=CCC(O)CC	C=CCC([OH2+])CC	822
H	CCC(C)O	CCC(C)[OH2+]	803
azido	CCC(O)CN=[N+]=[N-]	CCC([OH2+])CN=[N+]=[N-]	808
phenyl	CCC(O)Cc1ccccc1	CCC([OH2+])Cc1ccccc1	832
ethynyl	C#CCC(O)CC	C#CCC([OH2+])CC	809
methyl	CCC(O)CC	CCC([OH2+])CC	807
methylperoxy	CCC(O)COOC	CCC([OH2+])COOC	842
ethyl	CCCC(O)CC	CCCC([OH2+])CC	814